## Conformers (computed, gas phase, atoms numbered as in the SMILES, hydrogens last, ±0.1 kcal/mol)

### O/N=C/[C@H]1C[C@@H](NCc2ccccc2)[C@H]1Cl

{"conformer": "1", "shape": "H17-O1-N2-C3 180°; N2-C3-C4-C5 127°; C5-C6-N7-C8 176°; C6-N7-C8-C9 69°; N7-C8-C9-C10 -132°", "delta_e_kcal_per_mol": 0.00}
{"conformer": "2", "shape": "H17-O1-N2-C3 179°; N2-C3-C4-C5 10°; C5-C6-N7-C8 175°; C6-N7-C8-C9 70°; N7-C8-C9-C10 47°", "delta_e_kcal_per_mol": 0.47}
{"conformer": "3", "shape": "H17-O1-N2-C3 178°; N2-C3-C4-C5 8°; C5-C6-N7-C8 175°; C6-N7-C8-C9 -175°; N7-C8-C9-C10 -69°", "delta_e_kcal_per_mol": 1.04}

### O/N=C/[C@H]1C[C@@H](NCc2ccccc2)[C@@H]1Cl

{"conformer": "1", "shape": "H17-O1-N2-C3 -179°; N2-C3-C4-C5 1°; C5-C6-N7-C8 173°; C6-N7-C8-C9 69°; N7-C8-C9-C10 -125°", "delta_e_kcal_per_mol": 0.00}
{"conformer": "2", "shape": "H17-O1-N2-C3 -179°; N2-C3-C4-C5 130°; C5-C6-N7-C8 176°; C6-N7-C8-C9 69°; N7-C8-C9-C10 -123°", "delta_e_kcal_per_mol": 0.23}
{"conformer": "3", "shape": "H17-O1-N2-C3 -179°; N2-C3-C4-C5 129°; C5-C6-N7-C8 -179°; C6-N7-C8-C9 65°; N7-C8-C9-C10 79°", "delta_e_kcal_per_mol": 0.42}
{"conformer": "4", "shape": "H17-O1-N2-C3 179°; N2-C3-C4-C5 -102°; C5-C6-N7-C8 -86°; C6-N7-C8-C9 68°; N7-C8-C9-C10 -120°", "delta_e_kcal_per_mol": 0.89}
{"conformer": "5", "shape": "H17-O1-N2-C3 -180°; N2-C3-C4-C5 4°; C5-C6-N7-C8 -86°; C6-N7-C8-C9 68°; N7-C8-C9-C10 -121°", "delta_e_kcal_per_mol": 0.90}